Geometry (calculated, isolated molecules, Å, at the energy minimum)

25
C8H15NS
C -0.2176 -0.4394 0.6799
H 0.7567 1.0220 -3.1529
H -0.9760 -1.6772 -0.9991
H 0.7653 -1.6701 -2.8821
H 1.8857 0.3295 0.6805
H -0.0074 -0.7130 1.7148
H -1.9120 0.8608 3.4569
N 0.9825 1.0649 -1.0611
C 1.0870 0.0669 -0.0108
H -0.5829 0.2532 -2.2946
H -0.1386 0.9375 3.2967
C -0.2023 -1.6942 -0.2289
H 0.4546 1.8797 -0.7807
H -1.0507 2.3744 3.7761
H 1.9988 -1.9441 -0.4607
H -1.6854 0.6923 -0.4134
C -1.4471 0.4373 0.6206
C -1.0694 1.4813 3.1565
H -0.2496 -2.6507 0.2869
S -1.2695 2.0331 1.4544
H 2.2646 -0.7776 -2.5726
H -2.3142 -0.0833 1.0329
C 1.1905 -1.2870 -0.7706
C 0.5031 0.4215 -2.2806
C 1.2338 -0.9178 -2.2480
SMILES: CSC[C@H]1C[C@H]2CCN[C@@H]12

25
C8H15NS
H -1.8346 -1.4394 -0.0194
H 1.4852 -0.8666 -0.0086
C 1.4362 0.2209 -0.1043
H 0.7335 1.8016 1.2918
C -0.6276 0.2836 0.4320
C 0.6936 0.7212 1.1643
N 0.3792 -0.2079 -2.1167
H -3.8311 -0.9026 1.5176
C 1.8582 -0.0268 -2.3772
H -0.2267 -1.8418 0.5447
C 0.1904 0.5213 -0.8777
S -1.6469 -1.4613 2.3642
H -0.1463 0.1929 -2.8811
H -1.4774 0.9532 0.5584
C -3.1948 -0.5428 2.3243
H 0.9143 0.2276 2.1069
H 3.5003 0.2040 -0.9219
H 2.0266 0.5947 -3.2568
H 0.1489 1.6077 -1.0449
H -3.6931 -0.7233 3.2736
C 2.5081 0.6133 -1.1006
H -3.0272 0.5262 2.2159
C -1.0546 -1.1480 0.6855
H 2.2995 -1.0036 -2.5692
H 2.5864 1.6960 -1.2009
SMILES: CSC[C@H]1C[C@@H]2CCN[C@H]21

33
C9H17NO4S2
C -1.3878 -0.9899 4.0247
H -2.1497 -1.4804 4.6264
H 0.2042 -1.7616 0.9139
O -0.3499 3.1610 -1.5387
H 1.9519 1.8604 -1.6952
H -1.2060 0.0149 4.3956
C -0.5556 0.9237 -0.9191
C 0.4385 -0.7690 1.3055
H 2.7119 0.2988 -1.9431
C 1.5402 -0.8393 -4.1542
H -1.8494 -0.6334 -0.3380
H -2.3847 0.9406 0.2263
C 1.7568 0.8253 -1.9796
O 0.0141 2.6736 0.5396
H 2.3031 -0.6600 0.2404
H 1.7130 0.9002 0.7909
O -2.1620 -2.2257 1.8711
H -0.4811 -1.5866 4.0084
H 1.2694 -0.9442 -5.2018
H -1.0176 0.9592 -1.9020
H -0.7000 0.9442 1.9969
C 0.7757 0.1710 -1.0106
S 1.2016 0.8709 -3.6981
C -1.5072 0.3094 0.0970
H 0.4999 -0.8100 -1.4130
H 2.5984 -1.0647 -4.0377
H 0.9447 -1.5389 -3.5712
H 0.9118 -0.9061 2.2781
S -2.0777 -0.8931 2.4012
C -0.8616 0.0145 1.4525
O -3.2595 -0.0833 2.4805
C 1.4034 -0.0546 0.3625
N -0.2888 2.3730 -0.6095
SMILES: CSC[C@H]1CC[C@H](S(C)(=O)=O)C[C@H]1[N+](=O)[O-]

33
C9H17NO4S2
H -2.0288 0.8108 -0.1972
C 0.5886 0.8545 0.6873
H 3.2145 0.4772 4.0169
H -2.4900 -1.5424 0.3591
H -3.0054 -0.6618 -1.8901
O -0.7999 2.6053 -1.4174
S -1.0927 -1.5607 -2.9608
C 0.5239 -0.3879 1.5657
H -0.8860 -2.0136 -0.1759
H 0.5546 0.0936 -3.6558
C -1.9878 -0.2934 -2.0169
O 1.0509 -1.2821 3.9550
O 0.4431 1.1160 3.7077
H -2.0464 0.6054 -2.6308
H -0.0005 1.6486 1.1494
H 3.3325 -0.4761 2.5159
C 0.0173 0.5328 -0.6910
C -0.1842 -0.5402 -4.1398
N 0.1163 1.8031 -1.4945
C -1.4567 -1.2009 0.2819
H -0.8716 0.0679 -4.7231
H 0.3268 -1.2307 -4.8067
H 2.9253 1.2757 2.4512
H 0.6579 -0.1740 -1.2171
H 1.1752 -1.1769 1.1790
S 1.1187 -0.0525 3.2204
O 1.1384 1.9651 -2.1465
C -0.9092 -0.9049 1.6730
C 2.8266 0.3494 3.0088
C -1.4115 0.0215 -0.6350
H 1.6123 1.2106 0.5686
H -0.9333 -1.7972 2.2955
H -1.5190 -0.1423 2.1632
SMILES: CSC[C@H]1CC[C@H](S(C)(=O)=O)C[C@@H]1[N+](=O)[O-]